Computed electron affinities of radicals (gas phase, 298.15 K, ±0.02 eV)

radical,anion,electron affinity (eV)
[NH]Cc1csc(S)n1,[NH-]Cc1csc(S)n1,1.043
NCc1csc([S])n1,NCc1csc([S-])n1,2.807